# Calculated enthalpies of isomers (gas phase, 298.15 K, from a machine-learned potential, ±1.1 kJ/mol)

## C7H11BO4

isomer: enthalpy above the lowest of these (kJ/mol)
- C=CC[C@H]1C(=O)OC[C@@H]1B(O)O: 0
- C=CC[C@H]1C(=O)OC[C@H]1B(O)O: 9

## C13H21ClF4N2O2

- CCO[C@]1(C)C[C@]2(F)CCN[C@](Cl)(CN)[C@]2(OC(F)(F)F)C1: 0
- CCO[C@]1(C)C[C@]2(F)CCN[C@@](Cl)(CN)[C@]2(OC(F)(F)F)C1: 4
- CCO[C@]1(C)C[C@]2(F)CCN[C@](Cl)(CN)[C@@]2(OC(F)(F)F)C1: 18
- CCO[C@]1(C)C[C@]2(F)CCN[C@@](Cl)(CN)[C@@]2(OC(F)(F)F)C1: 26